**Isomers of C16H18N2O5, computed (isolated molecules, 298.15 K, ±4 kJ/mol)**

isomer: enthalpy above the lowest of these (kJ/mol)
- CCOC(=O)[C@H](O)c1ccccc1/C(=C\c1ncno1)OCC: 0
- C[C@H]1Oc2ccccc2[C@@H](/C=C(/C[C@H](O)NO)c2cnco2)O1: 93